**Conformers (calculated, isolated molecules, atoms numbered as in the SMILES, hydrogens last, machine-learned potential, ±0.004 eV)**

**CCO[C@]12CC[C@H](/C=N\O)C[C@@H]1CCCO2**

conformer,shape,ΔE (eV)
1,C1-C2-O3-C4 -166°; C2-O3-C4-C5 -59°; C6-C7-C8-N9 86°; C8-N9-O10-H28 179°; O3 on C4 axial; O16 on C4 equatorial; C8 on C7 equatorial; C13 on C12 equatorial; O3 on C4 axial; C5 on C4 equatorial; C11 on C12 equatorial,0.000
2,C1-C2-O3-C4 -166°; C2-O3-C4-C5 -59°; C6-C7-C8-N9 154°; C8-N9-O10-H28 -178°; O3 on C4 axial; O16 on C4 equatorial; C8 on C7 equatorial; C13 on C12 equatorial; O3 on C4 axial; C5 on C4 equatorial; C11 on C12 equatorial,0.001

**CCO[C@]12CC[C@@H](/C=N/O)C[C@H]1CCCO2**

conformer,shape,ΔE (eV)
1,C1-C2-O3-C4 -165°; C2-O3-C4-C5 -58°; C6-C7-C8-N9 -120°; C8-N9-O10-H28 -180°; O3 on C4 equatorial; O16 on C4 axial; C8 on C7 equatorial; C13 on C12 equatorial; O3 on C4 axial; C5 on C4 equatorial; C11 on C12 axial,0.000
2,C1-C2-O3-C4 133°; C2-O3-C4-C5 -65°; C6-C7-C8-N9 -120°; C8-N9-O10-H28 -180°; O3 on C4 equatorial; O16 on C4 axial; C8 on C7 equatorial; C13 on C12 equatorial; O3 on C4 axial; C5 on C4 equatorial; C11 on C12 axial,0.066
3,C1-C2-O3-C4 -69°; C2-O3-C4-C5 -42°; C6-C7-C8-N9 1°; C8-N9-O10-H28 180°; O3 on C4 equatorial; O16 on C4 axial; C8 on C7 equatorial; C13 on C12 equatorial; O3 on C4 axial; C5 on C4 equatorial; C11 on C12 axial,0.135
4,C1-C2-O3-C4 -165°; C2-O3-C4-C5 -60°; C6-C7-C8-N9 -120°; C8-N9-O10-H28 -180°,0.231

**NS(=O)(=O)[C@H]1CC[C@H]([N+](=O)[O-])[C@H]2OCOC[C@@H]2C1**

conformer,shape,ΔE (eV)
1,H19-N1-S2-O3 -123°; N1-S2-C5-C6 169°; C7-C8-N9-O10 -74°; C8 on C12 equatorial; C18 on C17 equatorial,0.000
2,H19-N1-S2-O3 -10°; N1-S2-C5-C6 67°; C7-C8-N9-O10 -98°; C8 on C12 equatorial; C18 on C17 equatorial,0.072
3,H19-N1-S2-O3 124°; N1-S2-C5-C6 62°; C7-C8-N9-O10 103°; C8 on C12 equatorial; C18 on C17 equatorial,0.112
4,H19-N1-S2-O3 -133°; N1-S2-C5-C6 57°; C7-C8-N9-O10 87°; C8 on C12 equatorial; C18 on C17 equatorial,0.115
5,H19-N1-S2-O3 3°; N1-S2-C5-C6 -61°; C7-C8-N9-O10 -74°; C8 on C12 equatorial; C18 on C17 equatorial,0.115